# Conformers, calculated (gas phase, atoms numbered as in the SMILES, hydrogens last, machine-learned potential, ±0.004 eV)

## C=C/C=C/OCCCO

conformer  shape                                                                                       energy above the lowest (eV)
1          C1-C2-C3-C4 180°; C3-C4-O5-C6 0°; C4-O5-C6-C7 180°; O5-C6-C7-C8 -60°; C6-C7-C8-O9 74°       0.000
2          C1-C2-C3-C4 180°; C3-C4-O5-C6 0°; C4-O5-C6-C7 -180°; O5-C6-C7-C8 64°; C6-C7-C8-O9 176°      0.067
3          C1-C2-C3-C4 179°; C3-C4-O5-C6 2°; C4-O5-C6-C7 77°; O5-C6-C7-C8 42°; C6-C7-C8-O9 52°         0.075
4          C1-C2-C3-C4 180°; C3-C4-O5-C6 163°; C4-O5-C6-C7 -81°; O5-C6-C7-C8 -62°; C6-C7-C8-O9 71°     0.089
5          C1-C2-C3-C4 -180°; C3-C4-O5-C6 0°; C4-O5-C6-C7 -179°; O5-C6-C7-C8 -180°; C6-C7-C8-O9 -180°  0.097

## C=C/C=C\OCCCO

conformer  shape                                                                                       energy above the lowest (eV)
1          C1-C2-C3-C4 178°; C3-C4-O5-C6 166°; C4-O5-C6-C7 174°; O5-C6-C7-C8 -61°; C6-C7-C8-O9 74°     0.000
2          C1-C2-C3-C4 -179°; C3-C4-O5-C6 -166°; C4-O5-C6-C7 -169°; O5-C6-C7-C8 67°; C6-C7-C8-O9 63°   0.053
3          C1-C2-C3-C4 179°; C3-C4-O5-C6 169°; C4-O5-C6-C7 175°; O5-C6-C7-C8 180°; C6-C7-C8-O9 61°     0.073
4          C1-C2-C3-C4 -180°; C3-C4-O5-C6 -174°; C4-O5-C6-C7 180°; O5-C6-C7-C8 -177°; C6-C7-C8-O9 62°  0.074
5          C1-C2-C3-C4 180°; C3-C4-O5-C6 157°; C4-O5-C6-C7 -73°; O5-C6-C7-C8 -60°; C6-C7-C8-O9 -179°   0.076

## COC(=O)n1cncc1NC(=O)C1CCC1

conformer  shape                                                                                                                         energy above the lowest (eV)
1          C1-O2-C3-O4 0°; O2-C3-N5-C6 0°; C8-C9-N10-C11 0°; C9-N10-C11-O12 0°; N10-C11-C13-C14 128°; hydrogen bond N10-H···O4 1.99 Å    0.000
2          C1-O2-C3-O4 0°; O2-C3-N5-C6 0°; C8-C9-N10-C11 -1°; C9-N10-C11-O12 -1°; N10-C11-C13-C14 162°; hydrogen bond N10-H···O4 1.99 Å  0.030
3          C1-O2-C3-O4 0°; O2-C3-N5-C6 1°; C8-C9-N10-C11 0°; C9-N10-C11-O12 -1°; N10-C11-C13-C14 160°; hydrogen bond N10-H···O4 1.99 Å   0.035
4          C1-O2-C3-O4 0°; O2-C3-N5-C6 0°; C8-C9-N10-C11 -1°; C9-N10-C11-O12 2°; N10-C11-C13-C14 97°; hydrogen bond N10-H···O4 1.99 Å    0.035
5          C1-O2-C3-O4 0°; O2-C3-N5-C6 180°; C8-C9-N10-C11 -2°; C9-N10-C11-O12 0°; N10-C11-C13-C14 52°                                   0.161

## O=C(Nc1ccccc1Cl)c1nnc([N+](=O)[O-])[nH]1

conformer  shape                                                                       energy above the lowest (eV)
1          O1-C2-N3-C4 0°; C2-N3-C4-C5 -1°; O1-C2-C11-N12 180°; N13-C14-N15-O16 180°   0.000
2          O1-C2-N3-C4 -2°; C2-N3-C4-C5 -115°; O1-C2-C11-N12 177°; N13-C14-N15-O16 0°  0.178

## O=C(O)[C@@H](CO)[C@@H]1CO1

conformer  shape                                                                                                                                                    energy above the lowest (eV)
1          O1-C2-O3-H10 0°; O1-C2-C4-C5 -112°; C2-C4-C5-O6 -168°; C4-C5-O6-H14 -60°; C2-C4-C7-C8 -83°; hydrogen bond O6-H···O9 2.01 Å                               0.000
2          O1-C2-O3-H10 178°; O1-C2-C4-C5 154°; C2-C4-C5-O6 57°; C4-C5-O6-H14 55°; C2-C4-C7-C8 -3°; hydrogen bond O3-H···O6 1.76 Å; hydrogen bond O6-H···O9 2.00 Å  0.008
3          O1-C2-O3-H10 0°; O1-C2-C4-C5 -3°; C2-C4-C5-O6 -61°; C4-C5-O6-H14 70°; C2-C4-C7-C8 -83°; hydrogen bond O6-H···O1 2.19 Å                                   0.014
4          O1-C2-O3-H10 0°; O1-C2-C4-C5 -6°; C2-C4-C5-O6 -59°; C4-C5-O6-H14 69°; C2-C4-C7-C8 154°; hydrogen bond O6-H···O1 2.17 Å                                   0.017
5          O1-C2-O3-H10 0°; O1-C2-C4-C5 139°; C2-C4-C5-O6 -166°; C4-C5-O6-H14 -64°; C2-C4-C7-C8 -81°; hydrogen bond O6-H···O9 2.06 Å                                0.033

## O=C(O)[C@@H](CO)[C@H]1CO1

conformer  shape                                                                                                                                                     energy above the lowest (eV)
1          O1-C2-O3-H10 -169°; O1-C2-C4-C5 9°; C2-C4-C5-O6 61°; C4-C5-O6-H14 -71°; C2-C4-C7-C8 -26°; hydrogen bond O3-H···O9 1.80 Å; hydrogen bond O6-H···O1 2.21 Å  0.000
2          O1-C2-O3-H10 -2°; O1-C2-C4-C5 -44°; C2-C4-C5-O6 64°; C4-C5-O6-H14 -52°; C2-C4-C7-C8 -35°; hydrogen bond O6-H···O1 2.06 Å                                  0.045
3          O1-C2-O3-H10 1°; O1-C2-C4-C5 -106°; C2-C4-C5-O6 -166°; C4-C5-O6-H14 -48°; C2-C4-C7-C8 110°; hydrogen bond O6-H···O9 2.03 Å                                0.056
4          O1-C2-O3-H10 0°; O1-C2-C4-C5 -19°; C2-C4-C5-O6 -166°; C4-C5-O6-H14 -47°; C2-C4-C7-C8 102°; hydrogen bond O6-H···O9 2.12 Å                                 0.081
5          O1-C2-O3-H10 -2°; O1-C2-C4-C5 -149°; C2-C4-C5-O6 56°; C4-C5-O6-H14 -80°; C2-C4-C7-C8 91°                                                                  0.087